Computed conformers of FC(F)[C@]12CCCC[C@@H]1[C@@H](S)CCNC2 (gas phase, atoms numbered as in the SMILES, hydrogens last, ±0.1 kcal/mol):

| conformer | shape | energy above the lowest (kcal/mol) |
| --- | --- | --- |
| 1 | F1-C2-C4-C5 -67°; C9-C10-S11-H27 63°; C2 on C4 axial; C15 on C4 equatorial; C10 on C9 equatorial | 0.00 |
| 2 | F1-C2-C4-C5 -50°; C9-C10-S11-H27 75°; C2 on C4 axial; C15 on C4 equatorial; C10 on C9 equatorial | 0.45 |
| 3 | F1-C2-C4-C5 -56°; C9-C10-S11-H27 -64°; C2 on C4 axial; C15 on C4 equatorial; C10 on C9 equatorial | 1.41 |
| 4 | F1-C2-C4-C5 178°; C9-C10-S11-H27 79°; C2 on C4 axial; C15 on C4 equatorial; C10 on C9 equatorial | 2.03 |
| 5 | F1-C2-C4-C5 -59°; C9-C10-S11-H27 67°; C2 on C4 axial; C15 on C4 equatorial; C10 on C9 equatorial | 2.21 |